Proton affinities (calculated, gas phase, 298.15 K, ±0.6 kcal/mol):

O=S(=O)(NCCO)c1cccc(Cl)c1:

ion formed: atom; proton affinity (kcal/mol)
O=S(=[OH+])(NCCO)c1cccc(Cl)c1: O; 205.2

O=S(=O)(NCCO)c1cccc(F)c1:

O=S(=[OH+])(NCCO)c1cccc(F)c1: O; 205.0